Computed bonds broken and formed (gas phase, 298.15 K, bond dissociation enthalpies in kJ/mol, from a machine-learned potential, ±2 kJ/mol):

CN(C)c1ccc(C2CC2)nc1 + [H][H] (hydrogen) -> c1ccc(C2CC2)nc1 (2-cyclopropylpyridine) + CNC (dimethylamine)
Broken: C-N in CN(C)c1ccc(C2CC2)nc1 388, H-H in [H][H] (hydrogen) 435
Formed: C-H in c1ccc(C2CC2)nc1 (2-cyclopropylpyridine) 469, N-H in CNC (dimethylamine) 393
ΔH = 823 - 862 = -39 kJ/mol

CN(C)c1ccc(Cc2ccccc2)nc1 + N (ammonia) -> Nc1ccc(Cc2ccccc2)nc1 + CNC (dimethylamine)
Broken: C-N in CN(C)c1ccc(Cc2ccccc2)nc1 397, N-H in N (ammonia) 449
Formed: C-N in Nc1ccc(Cc2ccccc2)nc1 436, N-H in CNC (dimethylamine) 393
ΔH = 846 - 829 = 17 kJ/mol